Bond dissociation enthalpies, calculated (gas phase, 298.15 K, some bonds left out, ±0.02 eV):

**FC(F)(F)C1CCCC(Cc2ccccc2)N1**

bond: radicals formed; bond dissociation enthalpy (eV)
C-F: [F] + F[C](F)C1CCCC(Cc2ccccc2)N1; 5.557
C-H: FC(F)(F)C1CCCC(Cc2cc[c]cc2)N1 + [H]; 4.899
C-H: FC(F)(F)C1CCCC(Cc2c[c]ccc2)N1 + [H]; 4.880
C-H: FC(F)(F)C1CCCC(Cc2[c]cccc2)N1 + [H]; 4.876
C-C: [CH2]C1CCCC(C(F)(F)F)N1 + [c]1ccccc1; 4.545
C-H: FC(F)(F)C1[CH]CCC(Cc2ccccc2)N1 + [H]; 4.391
C-H: FC(F)(F)C1CC[CH]C(Cc2ccccc2)N1 + [H]; 4.378
C-H: FC(F)(F)C1C[CH]CC(Cc2ccccc2)N1 + [H]; 4.310
N-H: FC(F)(F)C1CCCC(Cc2ccccc2)[N]1 + [H]; 4.207
C-C: F[C](F)F + [CH]1CCCC(Cc2ccccc2)N1; 4.058
C-H: FC(F)(F)C1CCC[C](Cc2ccccc2)N1 + [H]; 3.983
C-H: FC(F)(F)C1CCCC([CH]c2ccccc2)N1 + [H]; 3.967
C-H: FC(F)(F)[C]1CCCC(Cc2ccccc2)N1 + [H]; 3.922
C-C: FC(F)(F)C1CCC[CH]N1 + [CH2]c1ccccc1; 3.179

**CS(=O)(=O)CNC(=O)c1cccc(N)c1**

C-H: CS(=O)(=O)CNC(=O)c1cc[c]c(N)c1 + [H]; 4.923
C-H: CS(=O)(=O)CNC(=O)c1c[c]cc(N)c1 + [H]; 4.900
C-H: CS(=O)(=O)CNC(=O)c1[c]c(N)ccc1 + [H]; 4.871
C-H: CS(=O)(=O)CNC(=O)c1[c]ccc(N)c1 + [H]; 4.864
N-H: CS(=O)(=O)C[N]C(=O)c1cccc(N)c1 + [H]; 4.725
C-N: CS(=O)(=O)CNC(=O)c1c[c]ccc1 + [NH2]; 4.563
C-H: [CH2]S(=O)(=O)CNC(=O)c1cccc(N)c1 + [H]; 4.525
C-C: CS(=O)(=O)CN[C]=O + Nc1c[c]ccc1; 4.507
C-N: [CH2]S(C)(=O)=O + [NH]C(=O)c1cccc(N)c1; 4.273
C-N: CS(=O)(=O)C[NH] + Nc1cccc([C]=O)c1; 4.259
C-H: CS(=O)(=O)[CH]NC(=O)c1cccc(N)c1 + [H]; 4.028
N-H: CS(=O)(=O)CNC(=O)c1cccc([NH])c1 + [H]; 4.006
C-S: [CH3] + Nc1cccc(C(=O)NC[S](=O)=O)c1; 3.125
C-S: C[S](=O)=O + [CH2]NC(=O)c1cccc(N)c1; 2.864

**CCc1cccc(OCBr)c1**

C-H: CCc1[c]ccc(OCBr)c1 + [H]; 4.925
C-H: CCc1cc[c]c(OCBr)c1 + [H]; 4.909
C-H: CCc1c[c]cc(OCBr)c1 + [H]; 4.890
C-H: CCc1[c]c(OCBr)ccc1 + [H]; 4.885
C-C: [CH2]C + BrCOc1c[c]ccc1; 4.447
C-H: [CH2]Cc1cccc(OCBr)c1 + [H]; 4.421
C-O: CCc1c[c]ccc1 + [O]CBr; 4.348
C-H: CCc1cccc(O[CH]Br)c1 + [H]; 4.217
C-H: C[CH]c1cccc(OCBr)c1 + [H]; 3.795
C-C: [CH3] + [CH2]c1cccc(OCBr)c1; 3.368
C-Br: [CH2]Oc1cccc(CC)c1 + [Br]; 2.972
C-O: CCc1cccc([O])c1 + [CH2]Br; 2.867

**CS(=O)(=O)C(N)C(=O)OCO**

O-H: CS(=O)(=O)C(N)C(=O)OC[O] + [H]; 4.663
C-H: [CH2]S(=O)(=O)C(N)C(=O)OCO + [H]; 4.532
N-H: CS(=O)(=O)C([NH])C(=O)OCO + [H]; 4.507
C-O: [CH2]OC(=O)C(N)S(C)(=O)=O + [OH]; 4.378
C-O: CS(=O)(=O)C(N)[C]=O + [O]CO; 4.354
C-H: CS(=O)(=O)C(N)C(=O)O[CH]O + [H]; 4.293
C-O: CS(=O)(=O)C(N)C([O])=O + [CH2]O; 4.144
C-N: CS(=O)(=O)[CH]C(=O)OCO + [NH2]; 3.785
C-C: CS(=O)(=O)[CH]N + O=[C]OCO; 3.530
C-H: CS(=O)(=O)[C](N)C(=O)OCO + [H]; 3.477
C-S: C[S](=O)=O + N[CH]C(=O)OCO; 2.163

**CC(C=O)CC(=O)O**

O-H: CC(C=O)CC([O])=O + [H]; 4.779
C-O: CC(C=O)C[C]=O + [OH]; 4.770
C-H: [CH2]C(C=O)CC(=O)O + [H]; 4.408
C-H: CC([CH]C(=O)O)C=O + [H]; 4.138
C-C: [CH2]C(C)C=O + O=[C]O; 4.065
C-H: CC([C]=O)CC(=O)O + [H]; 3.907
C-H: C[C](C=O)CC(=O)O + [H]; 3.806
C-C: C[CH]CC(=O)O + [CH]=O; 3.587
C-C: [CH3] + O=C[CH]CC(=O)O; 3.518
C-C: C[CH]C=O + [CH2]C(=O)O; 3.289

**CC(=O)CC(=O)c1cccc(N)c1**

C-H: CC(=O)CC(=O)c1[c]ccc(N)c1 + [H]; 4.931
C-H: CC(=O)CC(=O)c1cc[c]c(N)c1 + [H]; 4.910
C-H: CC(=O)CC(=O)c1[c]c(N)ccc1 + [H]; 4.905
C-H: CC(=O)CC(=O)c1c[c]cc(N)c1 + [H]; 4.877
C-N: CC(=O)CC(=O)c1c[c]ccc1 + [NH2]; 4.537
C-C: CC(=O)C[C]=O + Nc1c[c]ccc1; 4.306
C-H: [CH2]C(=O)CC(=O)c1cccc(N)c1 + [H]; 4.157
C-H: CC(=O)[CH]C(=O)c1cccc(N)c1 + [H]; 3.993
N-H: CC(=O)CC(=O)c1cccc([NH])c1 + [H]; 3.986
C-C: [CH3] + Nc1cccc(C(=O)C[C]=O)c1; 3.721
C-C: [CH2]C(C)=O + Nc1cccc([C]=O)c1; 3.381
C-C: C[C]=O + [CH2]C(=O)c1cccc(N)c1; 3.357